Enthalpies of isomers, computed (gas phase, 298.15 K, ±3 kJ/mol)

C9H12OS:

isomer: ΔH relative to the lowest isomer listed (kJ/mol)
- C[C@H](CS)c1ccc(O)cc1: 0
- CSC[C@H](O)c1ccccc1: 19
- CS[C@@H]1C=C[C@@H](C(C)=O)C=C1: 99
- C=CC[C@H](C=C)S/C=C/C=O: 208
- C#CCCOC(=S)CC(=C)C: 269
- C#CC/C=C/S[C@H](C=C)OC: 358

C14H19N3O2S2:

- C=Cc1cc(CN)c(S(N)(=O)=O)c(C#N)c1SC(C)(C)C: 0
- CS(=O)(=O)[C@H]1C[C@H]2SCNC[C@@H]2[C@H]1/N=N/c1ccccc1: 65